# Enthalpies of homolysis (computed, gas phase, 298.15 K, from a machine-learned potential, ±0.5 kcal/mol)

## C=CCSC=CCC#N

bond: radicals formed | enthalpy of homolysis (kcal/mol)
C-S: [CH2]C=C + N#CCC=C[S] | 54.5
C-H: C=CCSC=C[CH]C#N + [H] | 77.3
C-H: C=C[CH]SC=CCC#N + [H] | 84.1
C-S: C=CC[S] + [CH]=CCC#N | 88.0
C-C: [CH]=CSCC=C + [CH2]C#N | 94.1
C-C: [CH]=C + [CH2]SC=CCC#N | 94.5
C-C: [CH2]C=CSCC=C + [C]#N | 102.6
C-H: C=CCS[C]=CCC#N + [H] | 103.2
C-H: C=[C]CSC=CCC#N + [H] | 108.6
C-H: C=CCSC=[C]CC#N + [H] | 110.1
C-H: [CH]=CCSC=CCC#N + [H] | 111.7

## C=CCSC=CCCO

C-S: [CH2]C=C + OCCC=C[S] | 54.4
C-C: [CH2]C=CSCC=C + [CH2]O | 71.0
C-H: C=C[CH]SC=CCCO + [H] | 83.5
C-H: C=CCSC=C[CH]CO + [H] | 85.3
C-S: C=CC[S] + [CH]=CCCO | 88.2
C-C: [CH]=C + [CH2]SC=CCCO | 95.1
C-H: C=CCSC=CC[CH]O + [H] | 95.7
C-O: [CH2]CC=CSCC=C + [OH] | 96.6
C-C: [CH]=CSCC=C + [CH2]CO | 103.3
C-H: C=CCS[C]=CCCO + [H] | 105.6
O-H: C=CCSC=CCC[O] + [H] | 106.8
C-H: C=CCSC=[C]CCO + [H] | 109.0
C-H: C=[C]CSC=CCCO + [H] | 110.6
C-H: [CH]=CCSC=CCCO + [H] | 112.4

## C=CCSC=CCCl

C-S: [CH2]C=C + [S]C=CCCl | 54.2
C-Cl: [CH2]C=CSCC=C + [Cl] | 66.6
C-H: C=CCSC=C[CH]Cl + [H] | 81.2
C-H: C=C[CH]SC=CCCl + [H] | 82.9
C-S: C=CC[S] + [CH]=CCCl | 87.7
C-C: [CH]=C + [CH2]SC=CCCl | 94.6
C-C: [CH]=CSCC=C + [CH2]Cl | 99.6
C-H: C=CCS[C]=CCCl + [H] | 103.4
C-H: C=CCSC=[C]CCl + [H] | 109.5
C-H: C=[C]CSC=CCCl + [H] | 109.7
C-H: [CH]=CCSC=CCCl + [H] | 111.6

## C=CCSC=CCF

C-S: [CH2]C=C + FCC=C[S] | 54.0
C-H: C=CCSC=C[CH]F + [H] | 81.9
C-H: C=C[CH]SC=CCF + [H] | 82.9
C-S: C=CC[S] + [CH]=CCF | 87.6
C-F: [CH2]C=CSCC=C + [F] | 94.3
C-C: [CH]=C + [CH2]SC=CCF | 94.6
C-C: [CH]=CSCC=C + [CH2]F | 102.5
C-H: C=CCS[C]=CCF + [H] | 103.7
C-H: C=[C]CSC=CCF + [H] | 107.6
C-H: C=CCSC=[C]CF + [H] | 109.9
C-H: [CH]=CCSC=CCF + [H] | 112.0

## C=CCSC=CCO

C-S: [CH2]C=C + OCC=C[S] | 53.6
C-O: [CH2]C=CSCC=C + [OH] | 76.2
C-H: C=CCSC=C[CH]O + [H] | 78.8
C-H: C=C[CH]SC=CCO + [H] | 82.8
C-S: C=CC[S] + [CH]=CCO | 87.1
C-C: [CH]=C + [CH2]SC=CCO | 94.2
C-C: [CH]=CSCC=C + [CH2]O | 97.8
C-H: C=CCS[C]=CCO + [H] | 102.4
O-H: C=CCSC=CC[O] + [H] | 105.3
C-H: C=[C]CSC=CCO + [H] | 107.9
C-H: C=CCSC=[C]CO + [H] | 108.6
C-H: [CH]=CCSC=CCO + [H] | 111.5

## C=CCSC=CCOC

C-S: [CH2]C=C + COCC=C[S] | 53.0
C-O: [CH2]C=CSCC=C + C[O] | 67.4
C-H: C=CCSC=C[CH]OC + [H] | 79.2
C-H: C=C[CH]SC=CCOC + [H] | 82.7
C-O: C=CCSC=CC[O] + [CH3] | 83.6
C-S: C=CC[S] + [CH]=CCOC | 87.2
C-C: [CH]=C + [CH2]SC=CCOC | 94.2
C-H: [CH2]OCC=CSCC=C + [H] | 96.3
C-C: [CH]=CSCC=C + [CH2]OC | 97.4
C-H: C=CCS[C]=CCOC + [H] | 103.8
C-H: C=[C]CSC=CCOC + [H] | 107.4
C-H: C=CCSC=[C]COC + [H] | 109.1
C-H: [CH]=CCSC=CCOC + [H] | 111.5